Enthalpies of homolysis, computed (gas phase, 298.15 K, some bonds left out, from a machine-learned potential, ±0.5 kcal/mol)

**C#CC1COC(Cl)C1**

| bond | radicals formed | enthalpy of homolysis (kcal/mol) |
| --- | --- | --- |
| C-Cl | C#CC1C[CH]OC1 + [Cl] | 83.3 |
| C-H | C#C[C]1COC(Cl)C1 + [H] | 86.7 |
| C-H | C#CC1CO[C](Cl)C1 + [H] | 96.5 |
| C-H | C#CC1[CH]OC(Cl)C1 + [H] | 96.8 |
| C-H | C#CC1[CH]C(Cl)OC1 + [H] | 99.1 |
| C-C | [C]#C + ClC1C[CH]CO1 | 122.4 |
| C-H | [C]#CC1COC(Cl)C1 + [H] | 133.7 |

**C#CC1COC(F)C1**

| bond | radicals formed | enthalpy of homolysis (kcal/mol) |
| --- | --- | --- |
| C-H | C#C[C]1COC(F)C1 + [H] | 86.9 |
| C-H | C#CC1[CH]OC(F)C1 + [H] | 97.0 |
| C-H | C#CC1CO[C](F)C1 + [H] | 100.7 |
| C-H | C#CC1[CH]C(F)OC1 + [H] | 101.2 |
| C-F | C#CC1C[CH]OC1 + [F] | 117.4 |
| C-C | [C]#C + FC1C[CH]CO1 | 122.6 |
| C-H | [C]#CC1COC(F)C1 + [H] | 133.6 |

**C#CC1COC(N(C)C)C1**

| bond | radicals formed | enthalpy of homolysis (kcal/mol) |
| --- | --- | --- |
| C-N | C#CC1C[CH]OC1 + C[N]C | 80.0 |
| C-N | C#CC1COC([N]C)C1 + [CH3] | 80.3 |
| C-H | C#C[C]1COC(N(C)C)C1 + [H] | 86.6 |
| C-H | C#CC1CO[C](N(C)C)C1 + [H] | 92.7 |
| C-H | C#CC1COC(N([CH2])C)C1 + [H] | 93.9 |
| C-H | C#CC1[CH]OC(N(C)C)C1 + [H] | 95.0 |
| C-H | C#CC1[CH]C(N(C)C)OC1 + [H] | 99.5 |
| C-C | [C]#C + CN(C)C1C[CH]CO1 | 123.1 |
| C-H | [C]#CC1COC(N(C)C)C1 + [H] | 133.4 |

**C#CC1COC(NC(C)=O)C1**

| bond | radicals formed | enthalpy of homolysis (kcal/mol) |
| --- | --- | --- |
| C-H | C#C[C]1COC(NC(C)=O)C1 + [H] | 87.1 |
| C-C | C#CC1COC(N[C]=O)C1 + [CH3] | 88.4 |
| C-H | C#CC1CO[C](NC(C)=O)C1 + [H] | 93.2 |
| C-H | C#CC1[CH]OC(NC(C)=O)C1 + [H] | 94.4 |
| C-N | C#CC1C[CH]OC1 + CC([NH])=O | 94.5 |
| C-N | C#CC1COC([NH])C1 + C[C]=O | 95.6 |
| C-H | C#CC1COC(NC([CH2])=O)C1 + [H] | 98.4 |
| C-H | C#CC1[CH]C(NC(C)=O)OC1 + [H] | 100.6 |
| N-H | C#CC1COC([N]C(C)=O)C1 + [H] | 108.2 |
| C-C | [C]#C + CC(=O)NC1C[CH]CO1 | 123.1 |
| C-H | [C]#CC1COC(NC(C)=O)C1 + [H] | 133.6 |

**C#CC1COC(OC(C)=O)C1**

| bond | radicals formed | enthalpy of homolysis (kcal/mol) |
| --- | --- | --- |
| C-H | C#C[C]1COC(OC(C)=O)C1 + [H] | 86.5 |
| C-O | C#CC1C[CH]OC1 + CC([O])=O | 89.8 |
| C-C | C#CC1COC(O[C]=O)C1 + [CH3] | 92.9 |
| C-H | C#CC1[CH]OC(OC(C)=O)C1 + [H] | 96.5 |
| C-O | C#CC1COC([O])C1 + C[C]=O | 97.5 |
| C-H | C#CC1COC(OC([CH2])=O)C1 + [H] | 98.5 |
| C-H | C#CC1CO[C](OC(C)=O)C1 + [H] | 98.6 |
| C-H | C#CC1[CH]C(OC(C)=O)OC1 + [H] | 100.2 |
| C-C | [C]#C + CC(=O)OC1C[CH]CO1 | 122.5 |
| C-H | [C]#CC1COC(OC(C)=O)C1 + [H] | 133.6 |

**C#CC1COC(OO)C1**

| bond | radicals formed | enthalpy of homolysis (kcal/mol) |
| --- | --- | --- |
| O-O | C#CC1COC([O])C1 + [OH] | 45.4 |
| C-O | C#CC1C[CH]OC1 + [O]O | 74.6 |
| C-H | C#C[C]1COC(OO)C1 + [H] | 86.9 |
| O-H | C#CC1COC(O[O])C1 + [H] | 88.5 |
| C-H | C#CC1[CH]OC(OO)C1 + [H] | 96.4 |
| C-H | C#CC1[CH]C(OO)OC1 + [H] | 100.7 |
| C-C | [C]#C + OOC1C[CH]CO1 | 122.7 |
| C-H | [C]#CC1COC(OO)C1 + [H] | 133.6 |